## Computed bonds broken and formed (gas phase, 298.15 K, bond dissociation enthalpies in kJ/mol, ±1.9 kJ/mol)

CN=C(C)[Si](C)(C)C + methane (C) -> C[Si](C)(C)C + CC=NC
Broken: Si-C in CN=C(C)[Si](C)(C)C 344, C-H in methane (C) 438
Formed: Si-C in C[Si](C)(C)C 389, C-H in CC=NC 405
ΔH = 782 - 794 = -12 kJ/mol

CC=C=CF + methane (C) -> fluoromethane (CF) + C=C=CC
Broken: F-C in CC=C=CF 409, C-H in methane (C) 438
Formed: F-C in fluoromethane (CF) 461, C-H in C=C=CC 376
ΔH = 847 - 837 = 10 kJ/mol